Relaxed molecules: calculated positions (Å); atoms in the order of the SMILES, hydrogens last

# C=C(C)c1cccc(/C=C/CO)c1

atom x y z
C1 -0.235 1.379 3.284
C2 0.509 0.317 2.949
C3 1.179 -0.518 4.004
C4 0.731 -0.059 1.533
C5 1.888 -0.734 1.143
C6 2.101 -1.060 -0.193
C7 1.165 -0.731 -1.158
C8 -0.015 -0.070 -0.794
C9 -1.054 0.295 -1.765
C10 -0.954 0.253 -3.098
C11 -2.070 0.645 -4.009
O12 -2.462 -0.426 -4.860
C13 -0.216 0.245 0.548
H14 -0.395 1.636 4.322
H15 -0.679 2.024 2.540
H16 0.833 -0.229 4.994
H17 0.975 -1.578 3.855
H18 2.262 -0.388 3.978
H19 2.634 -1.000 1.878
H20 3.006 -1.579 -0.479
H21 1.339 -1.005 -2.190
H22 -1.984 0.654 -1.334
H23 -0.044 -0.086 -3.580
H24 -2.918 1.012 -3.423
H25 -1.758 1.442 -4.683
H26 -2.700 -1.168 -4.300
H27 -1.140 0.728 0.836

Bonds of each atom but hydrogen, with their lengths:
C1: C2 1.339, H14 1.081, H15 1.080
C2: C1 1.339, C3 1.503, C4 1.482
C3: C2 1.503, H16 1.088, H17 1.090, H18 1.091
C4: C2 1.482, C5 1.395, C13 1.400
C5: C4 1.395, C6 1.392, H19 1.081
C6: C5 1.392, C7 1.384, H20 1.082
C7: C6 1.384, C8 1.401, H21 1.082
C8: C7 1.401, C9 1.468, C13 1.393
C9: C8 1.468, C10 1.337, H22 1.086
C10: C9 1.337, C11 1.493, H23 1.084
C11: C10 1.493, O12 1.423, H24 1.094, H25 1.089
O12: C11 1.423, H26 0.960
C13: C4 1.400, C8 1.393, H27 1.082

Double bonds: C1=C2, C9=C10
Aromatic bonds: C4:C5, C4:C13, C5:C6, C6:C7, C7:C8, C8:C13

C9=C10 E: C8 and C11 on opposite sides

# OCC/C=C\B(O)O

atom x y z
O1 0.015 0.527 3.068
C2 0.575 -0.002 1.878
C3 -0.463 -0.724 1.024
C4 0.177 -1.328 -0.188
C5 0.316 -0.743 -1.389
B6 -0.172 0.675 -1.811
O7 -0.645 1.572 -0.897
O8 -0.134 1.091 -3.115
H9 -0.629 1.190 2.816
H10 1.353 -0.693 2.198
H11 1.044 0.784 1.282
H12 -1.231 -0.010 0.736
H13 -0.926 -1.504 1.630
H14 0.593 -2.322 -0.050
H15 0.829 -1.333 -2.143
H16 -0.898 2.393 -1.326
H17 0.196 0.425 -3.717

Bonds of each atom but hydrogen, with their lengths:
O1: C2 1.418, H9 0.958
C2: O1 1.418, C3 1.526, H10 1.089, H11 1.092
C3: C2 1.526, C4 1.498, H12 1.087, H13 1.091
C4: C3 1.498, C5 1.343, H14 1.086
C5: C4 1.343, B6 1.558, H15 1.086
B6: C5 1.558, O7 1.365, O8 1.369
O7: B6 1.365, H16 0.960
O8: B6 1.369, H17 0.956

Double bond: C4=C5

C4=C5 Z: C3 and B6 on the same side